Electron affinities of radicals, computed (isolated molecules, 298.15 K, ±0.5 kcal/mol)

radical: anion | electron affinity (kcal/mol)
[O]C(=O)c1cocc1C(=O)O: O=C([O-])c1cocc1C(=O)O | 111.2